Calculated forces (kJ/mol/Å, ±0.9) and positions (Å), distorted molecules. Atoms in the order of the SMILES, hydrogens last

CP(C)COB(O)O

Energy above the relaxed shape: 31.7 kJ/mol

atom,Fx (kJ/mol/Å),Fy (kJ/mol/Å),Fz (kJ/mol/Å),x (Å),y (Å),z (Å)
C1,-125.3,-18.2,-126.5,-0.785,1.869,-1.711
P2,94.3,89.1,-59.9,0.618,0.855,-1.165
C3,281.1,-17.3,-6.5,1.112,1.900,0.246
C4,-186.4,-213.0,54.8,-0.321,-0.367,-0.278
O5,63.0,96.1,-82.9,0.548,-1.252,0.457
B6,-31.9,-94.7,91.6,0.113,-2.370,1.043
O7,-242.7,-2.0,-52.7,0.998,-3.176,1.767
O8,50.7,-38.5,33.4,-1.225,-2.693,0.992
H9,58.2,36.5,67.5,-1.382,1.324,-2.497
H10,0.8,-32.3,41.1,-0.453,2.794,-2.211
H11,25.3,10.6,-5.8,-1.493,2.101,-0.905
H12,-69.3,27.9,59.3,0.293,2.168,0.867
H13,-75.8,-83.3,26.5,1.669,2.815,-0.110
H14,-109.3,67.4,-53.6,1.895,1.319,0.840
H15,88.1,70.1,68.1,-0.975,-0.974,-0.990
H16,12.3,18.3,-17.7,-1.027,0.056,0.452
H17,171.4,59.4,-12.5,1.870,-2.879,1.675
H18,-4.4,24.3,-24.2,-1.384,-3.489,1.514

O=C/C=C/[C@@H](O)Cl

Energy above the relaxed shape: 97.5 kJ/mol

atom,Fx (kJ/mol/Å),Fy (kJ/mol/Å),Fz (kJ/mol/Å),x (Å),y (Å),z (Å)
O1,3.2,-7.8,-0.7,1.817,-0.628,-2.762
C2,-8.8,27.5,-11.3,1.688,-0.393,-1.582
C3,53.9,8.9,-36.3,0.390,-0.164,-0.931
C4,86.0,-136.6,-148.6,0.346,0.100,0.377
C5,29.6,593.8,520.8,-0.916,0.160,1.032
O6,-187.5,-120.0,-233.6,-2.002,0.242,0.305
Cl7,-12.5,-92.9,7.3,-0.990,-0.855,2.494
H8,1.4,-2.5,1.7,2.566,-0.335,-0.915
H9,-1.8,-9.8,1.5,-0.501,-0.214,-1.540
H10,-22.8,3.3,13.2,1.258,0.140,0.960
H11,26.2,-259.7,-133.9,-0.870,1.310,1.651
H12,33.0,-4.2,19.8,-2.794,0.445,0.809

C#C[C@@H]1C=CCC[C@H]1c1ccc(N)cc1

Energy above the relaxed shape: 278.5 kJ/mol

atom,Fx (kJ/mol/Å),Fy (kJ/mol/Å),Fz (kJ/mol/Å),x (Å),y (Å),z (Å)
C1,-285.8,-782.7,854.3,-1.294,-3.096,0.609
C2,219.4,733.1,-715.3,-1.018,-2.345,-0.182
C3,385.0,-261.8,111.9,-0.642,-1.303,-1.160
C4,98.0,-92.5,-200.8,-0.231,-1.962,-2.440
C5,-62.4,74.1,162.2,0.844,-1.658,-3.229
C6,-120.4,10.6,-12.2,1.805,-0.525,-2.856
C7,369.1,367.7,-104.9,1.041,0.336,-1.782
C8,-234.9,17.1,225.6,0.594,-0.477,-0.642
C9,-170.3,17.5,-715.8,0.154,0.393,0.616
C10,195.9,-88.4,421.4,0.731,0.218,1.752
C11,-202.7,244.8,135.9,0.395,0.943,2.849
C12,27.7,-128.4,-84.2,-0.601,1.968,2.755
N13,-375.2,380.9,-133.5,-0.980,2.768,3.773
C14,-74.9,84.8,-447.6,-1.220,2.184,1.559
C15,-128.8,108.8,183.1,-0.771,1.408,0.422
H16,45.9,111.6,-152.7,-1.561,-3.792,1.444
H17,-275.6,213.2,-32.9,-1.385,-0.658,-1.369
H18,2.3,46.5,20.6,-0.822,-2.826,-2.774
H19,2.4,-41.3,-31.8,1.022,-2.200,-4.132
H20,-74.9,53.2,-24.6,2.760,-0.957,-2.457
H21,-4.8,-60.2,74.1,2.029,0.113,-3.751
H22,-193.4,-150.6,-80.3,1.898,1.104,-1.367
H23,108.3,-191.3,101.1,0.278,1.092,-2.279
H24,-13.6,14.9,-73.8,1.357,-1.156,-0.218
H25,92.4,-98.1,19.5,1.459,-0.529,1.853
H26,81.8,-53.3,31.9,0.727,0.828,3.855
H27,299.9,-115.4,-74.7,-2.016,3.169,3.775
H28,102.5,-184.1,430.4,-0.901,2.440,4.635
H29,176.9,-218.0,116.2,-1.983,3.082,1.289
H30,10.1,-12.7,-3.1,-1.230,1.612,-0.537

C=CC/C=C/C(=O)Cc1ccc(C#N)cc1

Energy above the relaxed shape: 298.7 kJ/mol

atom,Fx (kJ/mol/Å),Fy (kJ/mol/Å),Fz (kJ/mol/Å),x (Å),y (Å),z (Å)
C1,333.7,-71.5,261.0,-2.095,-0.101,-1.725
C2,-261.1,273.1,-338.2,-2.360,1.149,-1.887
C3,-90.6,-275.1,351.9,-1.524,2.409,-1.582
C4,9.3,394.6,-778.2,-0.431,1.959,-0.518
C5,-23.2,106.3,-322.0,0.853,2.157,-0.708
C6,268.4,83.5,73.7,1.875,1.754,0.174
O7,-5.3,-1.7,-46.3,3.059,1.901,-0.106
C8,-249.9,32.8,35.1,1.576,1.174,1.496
C9,-377.4,-270.2,264.3,1.102,-0.204,1.233
C10,402.0,-421.6,-406.4,-0.195,-0.655,1.822
C11,351.6,537.2,31.3,-0.588,-2.083,1.543
C12,-5.2,-173.9,-155.9,0.265,-2.915,0.875
C13,-36.3,-61.0,28.7,-0.211,-4.277,0.604
N14,60.7,125.3,6.9,-0.652,-5.351,0.456
C15,-419.8,309.5,393.1,1.485,-2.498,0.299
C16,383.6,173.3,-274.6,1.833,-1.212,0.628
H17,-160.3,-165.9,-91.8,-2.702,-0.883,-1.967
H18,-25.6,-7.5,-30.5,-1.207,-0.378,-1.134
H19,166.0,65.4,162.2,-3.301,1.242,-2.603
H20,66.0,-12.7,-7.4,-2.251,3.121,-1.140
H21,92.8,72.9,-161.5,-1.116,2.813,-2.441
H22,-302.0,-280.4,710.4,-0.737,1.695,0.318
H23,30.2,-66.1,112.2,1.119,2.629,-1.692
H24,70.9,9.4,47.3,2.441,1.200,2.107
H25,122.5,-50.4,-38.3,0.703,1.723,1.982
H26,-185.5,168.9,156.0,-0.758,-0.008,2.356
H27,-320.3,-148.8,137.8,-1.405,-2.384,2.022
H28,287.8,-294.6,-239.0,2.085,-3.112,-0.163
H29,-182.7,-50.4,118.3,2.851,-0.874,0.134

C=C[C@@H]1C(=O)OC[C@@H]1c1ccc(C)cc1

Energy above the relaxed shape: 731.3 kJ/mol

atom,Fx (kJ/mol/Å),Fy (kJ/mol/Å),Fz (kJ/mol/Å),x (Å),y (Å),z (Å)
C1,-31.0,87.7,-200.2,1.041,-0.445,-3.431
C2,-70.3,-500.5,502.4,1.155,-0.264,-2.187
C3,-391.7,539.2,-163.6,1.859,0.613,-1.329
C4,-500.3,526.5,-40.3,2.863,0.186,-0.427
O5,886.6,-1103.6,-304.1,3.620,-0.573,-0.630
O6,-298.5,526.6,496.3,3.089,0.980,0.521
C7,174.8,168.7,-370.3,1.905,1.942,0.595
C8,140.0,-405.9,158.6,0.826,1.520,-0.420
C9,545.3,527.0,-440.6,-0.270,0.604,0.337
C10,-485.8,-397.6,244.0,0.227,-0.105,1.335
C11,332.2,-349.5,421.7,-0.806,-0.948,1.863
C12,-124.7,-137.2,259.1,-2.078,-1.087,1.405
C13,-283.0,606.1,-1677.5,-3.098,-2.063,2.132
C14,-144.6,289.9,-519.7,-2.434,-0.143,0.539
C15,-317.5,-604.6,593.0,-1.477,0.751,-0.173
H16,-110.6,-191.0,-61.5,0.485,-1.146,-3.926
H17,135.2,246.7,-253.7,1.289,0.358,-3.979
H18,8.8,85.4,-25.7,0.785,-1.157,-1.599
H19,46.2,-71.6,49.4,2.257,1.455,-1.960
H20,2.1,-60.1,60.6,2.304,2.912,0.213
H21,-29.0,-15.0,274.3,1.472,2.090,1.506
H22,-15.2,107.4,-36.4,0.339,2.236,-1.023
H23,239.6,21.1,65.8,1.175,-0.242,1.675
H24,13.4,280.1,-296.0,-0.621,-1.826,2.867
H25,21.7,-276.7,-137.4,-3.226,-2.934,1.632
H26,94.5,-37.3,32.6,-4.107,-1.572,1.962
H27,254.2,-160.1,1647.7,-3.002,-2.143,2.966
H28,34.4,-9.9,71.6,-3.442,-0.112,0.079
H29,-126.8,308.1,-350.1,-1.809,1.360,-0.855

OB(O)[C@@H]1C=CCC[C@@H]1CF

Energy above the relaxed shape: 1143.8 kJ/mol

atom,Fx (kJ/mol/Å),Fy (kJ/mol/Å),Fz (kJ/mol/Å),x (Å),y (Å),z (Å)
O1,-779.4,475.2,104.5,-0.280,2.525,0.379
B2,986.7,-422.0,-58.7,0.661,1.837,0.102
O3,-536.5,-20.9,-197.8,2.046,2.341,0.870
C4,1325.5,-100.2,1211.6,0.430,0.374,-0.980
C5,-1526.7,-1460.1,680.3,-0.451,0.635,-1.808
C6,579.0,365.8,-284.4,-1.816,-0.092,-1.454
C7,-253.2,-182.7,138.6,-1.915,-1.061,-0.387
C8,-1480.9,-924.4,133.2,-0.706,-0.838,0.787
C9,1241.1,149.3,-772.7,0.411,-0.851,0.250
C10,406.8,258.6,121.2,1.450,-0.834,1.313
F11,-228.9,-87.4,75.2,2.839,-0.443,0.699
H12,46.3,13.9,65.3,-1.078,2.321,-0.163
H13,199.8,-186.3,-35.0,2.586,1.628,0.661
H14,-95.4,33.4,-86.3,1.530,0.247,-1.188
H15,184.3,1303.7,-1209.8,-0.312,1.267,-2.337
H16,-162.6,-19.5,-40.6,-2.472,0.152,-2.233
H17,291.5,-56.0,-58.0,-3.062,-0.878,0.070
H18,48.8,260.3,72.3,-1.991,-2.221,-0.754
H19,-150.5,502.9,343.4,-1.186,-0.183,1.299
H20,128.9,188.7,-63.8,-1.054,-1.851,1.374
H21,-146.5,-15.4,46.3,0.832,-1.661,-0.399
H22,-50.7,122.4,-28.9,1.667,-1.860,1.728
H23,-27.6,-199.2,-155.8,1.391,0.028,2.131

C=C(C)CC(=S)OCC(C)=O

Energy above the relaxed shape: 137.1 kJ/mol

atom,Fx (kJ/mol/Å),Fy (kJ/mol/Å),Fz (kJ/mol/Å),x (Å),y (Å),z (Å)
C1,640.1,-131.9,48.5,2.730,-0.805,1.496
C2,-610.9,143.2,41.6,1.488,-0.945,1.569
C3,-581.9,348.1,74.4,0.738,-2.156,1.161
C4,76.5,-53.5,-252.6,0.639,0.299,2.043
C5,-100.7,-110.6,130.3,-0.341,0.755,0.948
S6,146.7,28.3,-30.0,-2.007,0.669,1.128
O7,166.4,-52.1,207.1,0.311,1.125,-0.143
C8,-333.2,-114.9,-116.4,-0.400,1.580,-1.180
C9,-61.2,208.0,53.7,-1.066,0.381,-1.985
C10,-142.3,-330.6,177.2,-2.157,0.815,-2.940
O11,48.0,-84.7,20.3,-0.738,-0.751,-1.825
H12,-8.8,14.1,-41.6,3.271,0.034,1.918
H13,-40.0,110.4,-14.4,3.345,-1.727,1.308
H14,242.8,-356.5,-62.6,1.330,-2.924,0.984
H15,216.7,16.7,-82.3,-0.178,-2.388,1.880
H16,112.6,-19.1,60.7,0.093,-1.927,0.250
H17,21.1,-1.7,14.6,1.299,1.142,2.224
H18,-105.1,-15.4,125.1,0.137,0.016,2.911
H19,172.4,108.8,-138.8,0.204,2.065,-1.853
H20,-22.7,-16.3,-17.5,-1.162,2.286,-0.840
H21,60.5,199.9,-169.2,-1.832,1.607,-3.495
H22,92.3,-18.0,-51.3,-3.069,1.101,-2.344
H23,10.6,127.8,23.3,-2.395,-0.121,-3.522

O=C(O)N(OC(F)(F)F)c1ccco1

Energy above the relaxed shape: 315.5 kJ/mol

atom,Fx (kJ/mol/Å),Fy (kJ/mol/Å),Fz (kJ/mol/Å),x (Å),y (Å),z (Å)
O1,383.3,241.7,-24.0,0.006,-2.414,-0.625
C2,-733.8,-353.7,54.4,0.922,-1.510,-0.729
O3,442.9,-309.1,-111.4,2.071,-1.597,-1.195
N4,-51.3,3.4,103.7,0.474,-0.235,-0.529
O5,-39.0,-228.4,270.0,1.547,0.649,-0.201
C6,0.8,364.8,-840.9,1.592,1.493,-1.113
F7,117.4,-34.7,190.0,0.466,2.218,-1.429
F8,-76.0,-23.0,28.5,2.644,2.278,-0.970
F9,58.6,33.1,310.7,1.727,0.920,-2.529
C10,-37.7,-72.5,399.4,-0.633,-0.090,0.317
C11,-398.4,460.1,-845.6,-0.872,-0.446,1.732
C12,-138.3,26.9,49.0,-2.121,0.111,2.023
C13,654.3,-248.4,-116.0,-2.637,0.727,0.932
O14,-276.3,60.2,210.3,-1.626,0.589,-0.194
H15,-86.0,256.9,18.2,2.323,-2.597,-1.299
H16,539.1,-377.7,489.8,-0.239,-0.850,2.274
H17,67.9,-11.2,-47.4,-2.715,0.070,2.950
H18,-427.6,211.7,-138.5,-3.456,1.116,0.590